## Effects of one substituent, calculated (gas phase, 298.15 K, ±0.5 kcal/mol)

### Bond dissociation enthalpy

substituent: molecule | product | bond dissociation enthalpy (kcal/mol)
carbamoyl: CC(C)CS(=O)(=O)NCC(N)=O | CC(C)C[S](=O)=O + [NH]CC(N)=O | 72.2
mercapto: CC(C)CS(=O)(=O)NCS | CC(C)C[S](=O)=O + [NH]CS | 73.0
methoxycarbonyl: COC(=O)CNS(=O)(=O)CC(C)C | COC(=O)C[NH] + CC(C)C[S](=O)=O | 73.3
hydroxymethyl: CC(C)CS(=O)(=O)NCCO | CC(C)C[S](=O)=O + [NH]CCO | 73.3
H: CNS(=O)(=O)CC(C)C | C[NH] + CC(C)C[S](=O)=O | 73.4
isopropyl: CC(C)CNS(=O)(=O)CC(C)C | CC(C)C[NH] + CC(C)C[S](=O)=O | 73.4
ethynyl: C#CCNS(=O)(=O)CC(C)C | C#CC[NH] + CC(C)C[S](=O)=O | 73.4
formyl: CC(C)CS(=O)(=O)NCC=O | CC(C)C[S](=O)=O + [NH]CC=O | 73.6
vinyl: C=CCNS(=O)(=O)CC(C)C | C=CC[NH] + CC(C)C[S](=O)=O | 73.7
trifluoromethyl: CC(C)CS(=O)(=O)NCC(F)(F)F | CC(C)C[S](=O)=O + [NH]CC(F)(F)F | 73.9
dimethylamino: CC(C)CS(=O)(=O)NCN(C)C | CC(C)C[S](=O)=O + CN(C)C[NH] | 74.0
acetyl: CC(=O)CNS(=O)(=O)CC(C)C | CC(=O)C[NH] + CC(C)C[S](=O)=O | 74.0
bromo: CC(C)CS(=O)(=O)NCBr | CC(C)C[S](=O)=O + [NH]CBr | 74.1
fluoro: CC(C)CS(=O)(=O)NCF | CC(C)C[S](=O)=O + [NH]CF | 74.3
chloro: CC(C)CS(=O)(=O)NCCl | CC(C)C[S](=O)=O + [NH]CCl | 74.3
methoxy: COCNS(=O)(=O)CC(C)C | COC[NH] + CC(C)C[S](=O)=O | 74.5
aminomethyl: CC(C)CS(=O)(=O)NCCN | CC(C)C[S](=O)=O + [NH]CCN | 74.6
benzyl: CC(C)CS(=O)(=O)NCCc1ccccc1 | CC(C)C[S](=O)=O + [NH]CCc1ccccc1 | 75.3
phenyl: CC(C)CS(=O)(=O)NCc1ccccc1 | CC(C)C[S](=O)=O + [NH]Cc1ccccc1 | 75.6
hydroxy: CC(C)CS(=O)(=O)NCO | CC(C)C[S](=O)=O + [NH]CO | 75.9

### Deprotonation enthalpy

substituent: molecule | product | deprotonation enthalpy (kcal/mol)
nitro: O=[N+]([O-])c1cc(O)[nH]n1 | O=[N+]([O-])c1cc(O)[n-]n1 | 327.0
carboxy: O=C(O)c1cc(O)[nH]n1 | O=C(O)c1cc(O)[n-]n1 | 328.7
formyl: O=Cc1cc(O)[nH]n1 | O=Cc1cc(O)[n-]n1 | 333.9
carbamoyl: NC(=O)c1cc(O)[nH]n1 | NC(=O)c1cc(O)[n-]n1 | 336.6
chloro: Oc1cc(Cl)n[nH]1 | Oc1cc(Cl)n[n-]1 | 339.1
phenyl: Oc1cc(-c2ccccc2)n[nH]1 | Oc1cc(-c2ccccc2)n[n-]1 | 341.4
hydroxymethyl: OCc1cc(O)[nH]n1 | OCc1cc(O)[n-]n1 | 341.5
methylthio: CSc1cc(O)[nH]n1 | CSc1cc(O)[n-]n1 | 343.7
allyl: C=CCc1cc(O)[nH]n1 | C=CCc1cc(O)[n-]n1 | 347.1
H: Oc1ccn[nH]1 | Oc1ccn[n-]1 | 348.7
amino: Nc1cc(O)[nH]n1 | Nc1cc(O)[n-]n1 | 350.0

### Proton affinity

substituent: molecule | product | proton affinity (kcal/mol)
fluoro: O=CN(CF)CC(F)F | [OH+]=CN(CF)CC(F)F | 199.0
hydroxy: O=CN(CO)CC(F)F | OCN(C=[OH+])CC(F)F | 204.5
H: CN(C=O)CC(F)F | CN(C=[OH+])CC(F)F | 206.9
vinyl: C=CCN(C=O)CC(F)F | C=CCN(C=[OH+])CC(F)F | 207.2
propargyl: C#CCCN(C=O)CC(F)F | C#CCCN(C=[OH+])CC(F)F | 209.5
carboxymethyl: O=CN(CCC(=O)O)CC(F)F | O=C(O)CCN(C=[OH+])CC(F)F | 211.4